Tautomers, calculated (gas phase, 298.15 K, from a machine-learned potential, ±0.5 kcal/mol)

tautomer A: tautomer B; ΔH (A to B) (kcal/mol); ΔG (A to B) (kcal/mol)
COC(S)=Cc1ccc([N+](=O)[O-])cc1: COC(=S)Cc1ccc([N+](=O)[O-])cc1; -12.7; -12.5
NCC(=O)CC(=O)CCCl: NCC(O)=CC(=O)CCCl; -2.8; -2.3
NCC(=O)C=C(O)CCCl: NCC(O)=CC(=O)CCCl; 0.8; 0.6
NCC(O)=CC(O)=CCCl: NCC(O)=CC(=O)CCCl; -14.6; -15.0
N=CC(O)CC(=O)CCCl: NCC(O)=CC(=O)CCCl; -8.2; -8.5
C=C(O)c1cccnc1C(=O)OO: CC(=O)c1cccnc1C(=O)OO; -10.0; -10.9